Computed geometry (gas phase, Å, at the energy minimum)

C#C/C=C/C=N\P(C)C, C7H10NP

19
C#C/C=C/C=N\P(C)C
H 1.9771 -0.5003 1.4685
H 0.2315 -3.8949 0.7839
H 2.8791 -0.9799 0.0137
C -1.2950 -0.0170 0.6699
N -0.6957 -1.1258 0.8838
H 1.8002 0.4160 -0.0436
P 0.5759 -1.6954 -0.1426
C 1.0354 -3.1637 0.8393
C -1.6801 2.1245 -0.4339
H -2.0974 0.2581 1.3575
H -0.3524 0.6703 -1.1917
C 1.9356 -0.5768 0.3817
H -2.3741 2.3758 0.3603
H -1.2076 4.6598 -3.0724
H 1.2101 -2.9029 1.8826
H 1.9357 -3.6094 0.4157
C -1.3424 3.9303 -2.3131
C -1.4908 3.0927 -1.4556
C -1.0450 0.9386 -0.4039

Rotational constants (GHz): 3.691, 0.557, 0.514

C#C/C=C\C=N/P(C)C, C7H10NP

19
C#C/C=C\C=N/P(C)C
H -2.8636 -2.8103 -0.9843
H -1.4735 -2.5431 1.4608
H 0.3361 1.8650 -0.8615
H 2.5271 4.7990 0.2814
N -0.6921 0.1205 -0.9598
C 0.3376 0.8022 -0.6219
C 1.5398 0.3061 0.0422
H -3.1977 -1.0743 -0.7527
H -2.5727 -1.6698 -2.3026
C 2.5020 2.5322 0.3951
C 2.5258 1.1115 0.4838
H -1.8736 -0.8118 1.4106
P -0.8128 -1.5788 -0.6559
C 2.5203 3.7386 0.3372
C -1.1208 -1.5580 1.1551
H 3.4028 0.6750 0.9431
C -2.5338 -1.7990 -1.2228
H 1.6515 -0.7649 0.1551
H -0.2024 -1.3402 1.6970

Rotational constants (GHz): 3.986, 0.576, 0.545

C#C/C=C\C=N\c1ccc(N)cc1, C11H10N2

23
C#C/C=C\C=N\c1ccc(N)cc1
H -2.1229 -2.6660 3.5422
C -2.4153 -1.8825 0.3846
H -3.3238 -3.0959 2.4789
N 0.2139 -0.1584 -1.5279
C -1.9151 -1.8671 1.6887
C 2.7439 3.2032 -1.1212
C 0.9554 0.8710 -1.3438
C 2.5099 2.5054 -2.3399
H 1.0282 -0.2940 1.0796
N -2.6686 -2.3806 2.7464
C -0.4586 -0.7102 -0.4205
C -0.6674 -1.2843 1.9200
H -3.3768 -2.3388 0.1874
H 1.5697 0.9541 -3.4118
H -2.0648 -1.3561 -1.6676
H 3.0307 2.8721 -3.2138
H -0.2540 -1.2878 2.9205
C 2.9612 3.8123 -0.1006
H 1.0487 1.3634 -0.3733
C -1.6869 -1.3289 -0.6555
H 3.1469 4.3434 0.7996
C 1.6951 1.4375 -2.4529
C 0.0506 -0.7119 0.8807

Rotational constants (GHz): 2.110, 0.327, 0.289

C#C/C=C/C=N/c1ccccc1, C11H9N

21
C#C/C=C/C=N/c1ccccc1
C 0.7426 -0.5460 0.3868
H 1.3996 -1.3125 2.3078
C -2.8908 2.0484 -1.7599
C -2.5432 0.5076 0.0621
C 3.7304 -2.4941 1.5963
C -0.6528 1.5593 -1.0057
N -0.3373 -0.0342 0.8434
C 1.6604 -1.2488 1.2602
H 0.4133 1.7335 -1.0590
H -3.5602 2.5804 -2.4203
H 3.0253 -1.7168 -0.2696
C -1.1626 0.6741 -0.0532
C -3.3998 1.1787 -0.7991
C -1.5175 2.2436 -1.8524
H 5.2535 -3.6099 2.8556
C 4.5438 -3.0894 2.2619
H 1.0083 -0.4869 -0.6738
H -4.4672 1.0325 -0.7133
H -1.1165 2.9361 -2.5790
H -2.9230 -0.1571 0.8248
C 2.7936 -1.7985 0.7862

Rotational constants (GHz): 4.493, 0.315, 0.298

C#C/C=C\C=N\c1ccccc1, C11H9N

21
C#C/C=C\C=N\c1ccccc1
H 1.0228 -0.7761 -0.2943
H 1.4587 -1.6052 2.6739
C 0.8113 -0.7984 0.7773
C -3.2033 1.3838 -0.1141
C -2.6786 2.1592 -1.1444
C 1.7000 -1.5729 1.6206
C -2.3630 0.6232 0.6867
H 3.8851 -2.2847 -2.3664
C -1.3064 2.1685 -1.3682
H 3.4058 -2.7791 1.8488
C 3.5620 -2.2634 -1.3553
H -0.8900 2.7861 -2.1517
C 2.7845 -2.2253 1.1582
C -0.4614 1.3950 -0.5813
C 3.1894 -2.2358 -0.2066
N -0.1845 -0.1801 1.2933
H -4.2677 1.3809 0.0728
H -3.3328 2.7631 -1.7564
H -2.7511 0.0290 1.5015
H 0.6081 1.4264 -0.7383
C -0.9889 0.6060 0.4438

Rotational constants (GHz): 2.346, 0.422, 0.371

C#C/C=C/C=N/c1cccs1, C9H7NS

18
C#C/C=C/C=N/c1cccs1
H 1.2289 -0.2286 1.0965
H 1.2523 -2.3831 0.1608
C -2.5147 3.6865 2.9467
H 0.2185 1.4243 2.5908
C 1.1943 -2.2186 -3.1744
C 0.4649 -0.9082 -1.2143
S 0.3412 -0.7574 -2.9280
C -1.3978 1.9318 1.3416
C 1.1166 -2.0668 -0.8620
H -2.9715 4.3952 3.5917
H -1.8798 1.7501 0.3891
C -0.2711 1.2585 1.6409
C 1.5366 -2.8137 -1.9915
N -0.1292 0.0773 -0.4377
C 0.3409 0.2945 0.7357
C -1.9898 2.8779 2.2182
H 2.0612 -3.7545 -1.9311
H 1.3982 -2.5651 -4.1730

Rotational constants (GHz): 3.884, 0.354, 0.328